Reaction enthalpies from bond strengths, computed (isolated molecules, 298.15 K, bond dissociation enthalpies in kJ/mol, ±2 kJ/mol)

C=CCCC(C=C)CO + C -> C=CCCC(C=C)C(C)O + [H][H]: ΔH 40.7 kJ/mol
  broken: C-H in C=CCCC(C=C)CO 396.9, C-H in C 438.0
  formed: C-C in C=CCCC(C=C)C(C)O 358.8, H-H in [H][H] 435.4

CC#CC(C)CO + Br -> OCBr + CC#CCC: ΔH 25.3 kJ/mol
  broken: C-C in CC#CC(C)CO 317.8, Br-H in Br 364.7
  formed: C-Br in OCBr 287.5, C-H in CC#CCC 369.7